Computed deprotonation enthalpies (gas phase, 298.15 K, from a machine-learned potential, ±2 kJ/mol)

OC1CCCCC1S

ion formed: atom; deprotonation enthalpy (kJ/mol)
OC1CCCCC1[S-]: S; 1440

OCC1CCCCC1Br

[O-]CC1CCCCC1Br: O; 1534

OCC1CCCCC1C(F)(F)F

[O-]CC1CCCCC1C(F)(F)F: O; 1539

OCC1CCCCC1C1CC1

[O-]CC1CCCCC1C1CC1: O; 1563

OCC1CCCCC1CO

[O-]CC1CCCCC1CO: O; 1487

OCC1CCCCC1Cc1ccccc1

[O-]CC1CCCCC1Cc1ccccc1: O; 1547

OCC1CCCCC1F

[O-]CC1CCCCC1F: O; 1548

OCC1CCCCC1S

OCC1CCCCC1[S-]: S; 1429

SC1CCCCC1Br

[S-]C1CCCCC1Br: S; 1432

SC1CCCCC1C1CC1

[S-]C1CCCCC1C1CC1: S; 1469

SC1CCCCC1Cc1ccccc1

[S-]C1CCCCC1Cc1ccccc1: S; 1450

SC1CCCCC1Cl

[S-]C1CCCCC1Cl: S; 1439